## Calculated electron affinities of radicals (gas phase, 298.15 K, from a machine-learned potential, ±2 kJ/mol)

radical: anion; electron affinity (kJ/mol)
CC[CH]C(=O)CS(C)(=O)=O: CC[CH-]C(=O)CS(C)(=O)=O; 233.2
CCCC(=O)[CH]S(C)(=O)=O: CCCC(=O)[CH-]S(C)(=O)=O; 309.5
[CH2]S(=O)(=O)CC(=O)CCC: [CH2-]S(=O)(=O)CC(=O)CCC; 242.8
[O]C(=O)c1cc2ccc(C3CC3)cc2o1: O=C([O-])c1cc2ccc(C3CC3)cc2o1; 370.0
[CH2]C(=O)c1cncc(C(N)=O)c1: [CH2-]C(=O)c1cncc(C(N)=O)c1; 247.0
CC(=O)c1cncc(C([NH])=O)c1: CC(=O)c1cncc(C([NH-])=O)c1; 340.0
[CH2]C(=O)NC1CCC(=O)C(O)C1: [CH2-]C(=O)NC1CCC(=O)C(O)C1; 184.4
CC(=O)[N]C1CCC(=O)C(O)C1: CC(=O)[N-]C1CCC(=O)C(O)C1; 308.6
CC(=O)NC1C[CH]C(=O)C(O)C1: CC(=O)NC1C[CH-]C(=O)C(O)C1; 225.8
CC(=O)NC1CCC(=O)[C](O)C1: CC(=O)NC1CCC(=O)[C-](O)C1; 162.9
CC(=O)NC1CCC(=O)C([O])C1: CC(=O)NC1CCC(=O)C([O-])C1; 269.4
[C]#Cc1cc2cccc(C(C)C)c2[nH]1: [C-]#Cc1cc2cccc(C(C)C)c2[nH]1; 299.5
C#CC1=Cc2cccc(C(C)C)c2[N]1: C#Cc1cc2cccc(C(C)C)c2[n-]1; 267.1
C=CC([CH]C(=O)O)OC(C)=N: C=CC([CH-]C(=O)O)OC(C)=N; 234.5
C=CC(CC([O])=O)OC(C)=N: C=CC(CC(=O)[O-])OC(C)=N; 355.7
[C]#Cc1nnns1: [C-]#Cc1nnns1; 412.5
[CH2]S(=O)C=C=Cc1ccc(C#N)cc1: [CH2-]S(=O)C=C=Cc1ccc(C#N)cc1; 230.4
[CH2]C(=O)OCS(C)(=O)=O: [CH2-]C(=O)OCS(C)(=O)=O; 250.8
CC(=O)O[CH]S(C)(=O)=O: CC(=O)O[CH-]S(C)(=O)=O; 211.3
[CH2]S(=O)(=O)COC(C)=O: [CH2-]S(=O)(=O)COC(C)=O; 239.9
O=C([N]CCl)c1cccc(F)c1: O=C([N-]CCl)c1cccc(F)c1; 349.0